**Computed heats of reaction (gas phase, 298.15 K, ±0.5 to 1 kcal/mol)**

| reaction | type | heat of reaction (kcal/mol) | ΔG (kcal/mol) |
| --- | --- | --- | --- |
| CCc1ccc(CO)nn1 + nitric acid, O[N+](=O)[O-] = CCc1cc([N+](=O)[O-])c(CO)nn1 + water, O | nitration of the aromatic ring with nitric acid | -24.5 | -22.6 |
| CCc1ccc(CO)nn1 + methane, C = ethane, CC + Cc1ccc(CO)nn1 | exchange of groups with methane | 2.5 | 1.3 |
| CCc1ccc(CO)nn1 = CCc1ccc(C=O)nn1 + hydrogen, [H][H] | loss of hydrogen from the alcohol | 17.5 | 9.0 |
| CCc1ccc(CO)nn1 + chlorine, ClCl = CCc1cc(Cl)c(CO)nn1 + hydrogen chloride, Cl | chlorination of the aromatic ring | -28.9 | -28.2 |
| CC(=O)C(C)=S + chlorine, ClCl = CC(=S)C(=O)CCl + hydrogen chloride, Cl | chlorination of a saturated carbon | -23.8 | -23.4 |
| CC(=O)C(C)=S + water, O = CC(=S)C(C)(O)O | hydration of the carbonyl group | -6.5 | 5.5 |
| CC(=O)C(C)=S + methanol, CO = COC(C)(O)C(C)=S | addition of methanol to the carbonyl group | -10.6 | 2.8 |
| CC(=O)C(C)=S + chlorine, ClCl = CC(=O)C(=S)CCl + hydrogen chloride, Cl | chlorination of a saturated carbon | -24.6 | -24.3 |
| NC(Cc1ncns1)c1nnc(Nc2ncsn2)s1 + methane, C = CCc1ncns1 + NCc1nnc(Nc2ncsn2)s1 | exchange of groups with methane | 7.1 | 2.7 |
| NC(Cc1ncns1)c1nnc(Nc2ncsn2)s1 + chlorine, ClCl = NC(Cc1ncns1)c1nnc(Nc2nsc(Cl)n2)s1 + hydrogen chloride, Cl | chlorination of the aromatic ring | -25.3 | -24.5 |
| NC(Cc1ncns1)c1nnc(Nc2ncsn2)s1 + chlorine, ClCl = NC(c1nnc(Nc2ncsn2)s1)C(Cl)c1ncns1 + hydrogen chloride, Cl | chlorination of a saturated carbon | -25.2 | -24.7 |
| CCC1CCC(c2ccc(OC)cc2)C1=O + methylamine, CN = CCC1CCC(c2ccc(OC)cc2)C1=NC + water, O | imine formation with methylamine | -1.5 | -0.1 |
| CCC1CCC(c2ccc(OC)cc2)C1=O + hydrogen cyanide, C#N = CCC1CCC(c2ccc(OC)cc2)C1(O)C#N | addition of hydrogen cyanide to the carbonyl group | -11.7 | -0.4 |
| CCC1CCC(c2ccc(OC)cc2)C1=O + chlorine, ClCl = CCC1CCC(c2ccc(OC)c(Cl)c2)C1=O + hydrogen chloride, Cl | chlorination of the aromatic ring | -27.8 | -27.0 |
| CCC1CCC(c2ccc(OC)cc2)C1=O + hydroxylamine, NO = CCC1CCC(c2ccc(OC)cc2)C1=NO + water, O | oxime formation | -10.1 | -8.2 |
| CCc1c[nH]c(Br)n1 + chlorine, ClCl = ClCCc1c[nH]c(Br)n1 + hydrogen chloride, Cl | chlorination of a saturated carbon | -29.2 | -28.4 |
| CCc1c[nH]c(Br)n1 + hydrogen chloride, Cl = CCc1c[nH]c(Cl)n1 + hydrogen bromide, Br | exchange of bromine for chlorine | 0.8 | 0.8 |
| CCc1c[nH]c(Br)n1 + nitric acid, O[N+](=O)[O-] = CCc1nc(Br)[nH]c1[N+](=O)[O-] + water, O | nitration of the aromatic ring with nitric acid | -28.4 | -26.8 |
| CCc1c[nH]c(Br)n1 + methane, C = ethane, CC + Cc1c[nH]c(Br)n1 | exchange of groups with methane | 2.6 | 1.8 |
| CC1COC(F)C1 + chlorine, ClCl = CC1COC(F)C1Cl + hydrogen chloride, Cl | chlorination of a saturated carbon | -28.0 | -27.6 |
| CC1COC(F)C1 + chlorine, ClCl = FC1CC(CCl)CO1 + hydrogen chloride, Cl | chlorination of a saturated carbon | -28.1 | -27.8 |
| C=CC=C[N+](=O)[O-] + methane, C = propene, C=CC + C=C[N+](=O)[O-] | exchange of groups with methane | 8.9 | 6.9 |
| C=CC=C[N+](=O)[O-] + ethylene, C=C = O=[N+]([O-])C1C=CCCC1 | Diels-Alder reaction with ethylene | -41.5 | -27.6 |
| C=CC=C[N+](=O)[O-] + hydrogen bromide, Br = C=CCC(Br)[N+](=O)[O-] | addition of hydrogen bromide to the C=C bond | -8.9 | 1.5 |
| C=CC=C[N+](=O)[O-] + hydrogen bromide, Br = C=CC(Br)C[N+](=O)[O-] | addition of hydrogen bromide to the C=C bond | -12.3 | -1.9 |
| O=P(O)(O)Oc1cccc(C2CO2)c1 + nitric acid, O[N+](=O)[O-] = O=[N+]([O-])c1c(OP(=O)(O)O)cccc1C1CO1 + water, O | nitration of the aromatic ring with nitric acid | -26.5 | -23.8 |
| O=P(O)(O)Oc1cccc(C2CO2)c1 + nitric acid, O[N+](=O)[O-] = O=[N+]([O-])c1ccc(OP(=O)(O)O)cc1C1CO1 + water, O | nitration of the aromatic ring with nitric acid | -27.6 | -25.6 |
| O=P(O)(O)Oc1cccc(C2CO2)c1 + chlorine, ClCl = O=P(O)(O)Oc1cccc(C2OC2Cl)c1 + hydrogen chloride, Cl | chlorination of a saturated carbon | -29.9 | -29.0 |
| O=P(O)(O)Oc1cccc(C2CO2)c1 + water, O = phosphoric acid, O=P(O)(O)O + Oc1cccc(C2CO2)c1 | hydrolysis of the phosphate | -1.1 | -2.3 |